Computed acidities of COCC(O)COC (gas phase, 298.15 K, ±0.5 kcal/mol)

ion formed     atom  deprotonation enthalpy (kcal/mol)
COCC([O-])COC  O     370.7